A distorted molecule, calculated positions (Å), displacements from the relaxed shape (Å), forces (eV/Å, ±0.009) and work on the way back, half of force times distance (eV). Atoms in the order of the SMILES, hydrogens last

# N[C@H](Cl)CCC1CC1

atom,x (Å),y (Å),z (Å),dx (Å),dy (Å),dz (Å),Fx (eV/Å),Fy (eV/Å),Fz (eV/Å),work (eV)
N1,-0.343,1.917,-1.304,-0.069,0.034,-0.001,2.839,0.024,0.831,0.098
C2,0.930,0.984,-1.190,0.099,-0.018,0.016,-3.651,1.231,-0.813,0.198
Cl3,2.178,1.546,-2.387,0.009,0.142,0.030,-0.228,-0.659,0.091,0.046
C4,0.399,-0.475,-1.370,-0.029,-0.035,0.070,0.403,1.721,-2.001,0.106
C5,-0.623,-0.970,-0.342,-0.084,-0.001,0.039,4.420,-1.789,0.268,0.180
C6,0.091,-0.961,1.047,0.033,0.055,0.046,-3.106,-1.723,-2.355,0.153
C7,-0.011,0.177,1.863,0.063,-0.001,-0.044,-3.208,3.311,1.515,0.136
C8,-0.858,-1.022,2.269,-0.005,0.056,0.079,1.882,-1.162,-0.305,0.049
H9,-0.738,1.831,-2.245,-0.013,0.025,-0.040,0.472,0.091,0.325,0.008
H10,0.024,2.904,-1.176,0.023,0.059,-0.011,-0.798,-1.582,-0.462,0.053
H11,1.398,1.164,-0.246,0.078,0.030,0.001,0.009,0.064,0.539,-0.002
H12,1.311,-1.056,-1.451,-0.019,-0.005,0.009,-0.117,-0.663,0.196,-0.004
H13,-0.074,-0.475,-2.395,-0.051,0.035,0.037,0.501,-0.127,0.840,-0.001
H14,-1.466,-0.399,-0.397,-0.030,-0.052,-0.037,-2.216,1.595,0.271,0.013
H15,-0.845,-1.991,-0.703,0.007,-0.018,-0.026,-0.120,0.287,0.638,0.011
H16,0.937,-1.567,1.136,-0.044,0.009,0.053,1.205,-0.720,-0.137,0.033
H17,-0.673,1.085,1.588,-0.055,0.058,0.068,1.516,-1.585,0.085,0.085
H18,0.719,0.383,2.575,-0.030,-0.035,0.011,1.347,0.567,0.764,0.026
H19,-0.495,-1.743,3.028,0.059,-0.064,-0.007,-0.467,0.973,-0.325,0.044
H20,-1.883,-1.067,2.005,0.034,-0.008,0.007,-0.682,0.146,0.035,0.012

Sum of the work: 1.247 eV. Energy above the relaxed shape: 1.281 eV